**Vibrations (calculated, gas phase, harmonic)**

**CS(=O)(=O)[C@@]1(CSc2cccc(C(=O)CS)c2Br)SC[C@@H]1B(O)O, C13H16BBrO5S4**

Vibrational wavenumbers, cm⁻¹: 16, 18, 23, 40, 45, 51, 57, 71, 82, 100, 113, 124, 139, 149, 162, 164, 174, 194, 212, 228, 236, 254, 268, 284, 286, 321, 327, 337, 372, 378, 406, 444, 456, 459, 484, 503, 513, 533, 544, 570, 608, 613, 676, 680, 700, 726, 738, 749, 756, 764, 771, 795, 802, 825, 830, 832, 916, 930, 961, 974, 990, 994, 1004, 1006, 1035, 1040, 1042, 1076, 1088, 1103, 1130, 1138, 1160, 1170, 1184, 1214, 1216, 1246, 1253, 1272, 1292, 1295, 1310, 1316, 1347, 1359, 1408, 1428, 1442, 1446, 1448, 1455, 1463, 1481, 1501, 1604, 1621, 1756, 2700, 3048, 3054, 3061, 3086, 3089, 3116, 3155, 3161, 3162, 3185, 3192, 3199, 3212, 3698, 3845
Zero-point energy: 178.8 kcal/mol
Entropy at 298.15 K (vibrations below 60 cm^-1 counted as 60): 734.9 J/(mol K)
Rotational constants (GHz): 0.256, 0.107, 0.098

**CS(=O)(=O)[C@@]1(Cl)CC[C@@H](F)CNC1, C7H13ClFNO2S**

Vibrational wavenumbers, cm⁻¹: 55, 67, 106, 162, 180, 185, 201, 243, 253, 280, 305, 317, 349, 357, 371, 435, 454, 486, 508, 536, 634, 688, 718, 769, 787, 806, 883, 896, 938, 968, 973, 976, 1001, 1041, 1077, 1109, 1144, 1172, 1185, 1208, 1245, 1270, 1286, 1347, 1350, 1362, 1373, 1377, 1391, 1401, 1413, 1418, 1457, 1463, 1471, 1482, 1491, 1496, 1512, 3031, 3044, 3049, 3057, 3069, 3071, 3094, 3096, 3100, 3128, 3170, 3197, 3566
Zero-point energy: 131.7 kcal/mol
Entropy at 298.15 K (vibrations below 60 cm^-1 counted as 60): 473.1 J/(mol K)
Rotational constants (GHz): 1.000, 0.480, 0.436

**CS(=O)(=O)[C@@]1(Cl)CC[C@H](F)CNC1, C7H13ClFNO2S**

Vibrational wavenumbers, cm⁻¹: 52, 65, 94, 153, 182, 193, 220, 233, 258, 274, 302, 318, 330, 366, 386, 399, 454, 498, 508, 537, 616, 679, 715, 761, 789, 811, 876, 898, 934, 970, 973, 976, 1008, 1036, 1076, 1110, 1145, 1172, 1188, 1207, 1250, 1261, 1293, 1350, 1351, 1363, 1371, 1379, 1396, 1401, 1410, 1418, 1458, 1465, 1472, 1488, 1500, 1503, 1511, 3038, 3046, 3054, 3067, 3067, 3074, 3096, 3100, 3111, 3122, 3169, 3192, 3557
Zero-point energy: 131.7 kcal/mol
Entropy at 298.15 K (vibrations below 60 cm^-1 counted as 60): 474.8 J/(mol K)
Rotational constants (GHz): 1.049, 0.459, 0.424

**CS(=O)(=O)[C@@]1(Cl)CC[C@@H]2OCC[C@@]21CCO, C10H17ClO4S**

Vibrational wavenumbers, cm⁻¹: 67, 78, 93, 116, 144, 162, 168, 196, 210, 230, 243, 266, 290, 304, 323, 361, 364, 380, 423, 463, 488, 509, 532, 579, 624, 662, 671, 708, 769, 794, 817, 839, 875, 887, 913, 945, 967, 974, 978, 991, 999, 1027, 1052, 1056, 1094, 1112, 1119, 1131, 1147, 1175, 1190, 1220, 1234, 1260, 1265, 1272, 1283, 1311, 1326, 1336, 1352, 1356, 1369, 1374, 1383, 1406, 1414, 1454, 1455, 1467, 1488, 1490, 1498, 1509, 1524, 1539, 3011, 3016, 3024, 3073, 3075, 3081, 3091, 3096, 3102, 3118, 3130, 3143, 3145, 3153, 3176, 3210, 3723
Zero-point energy: 172.2 kcal/mol
Entropy at 298.15 K (vibrations below 60 cm^-1 counted as 60): 515.7 J/(mol K)
Rotational constants (GHz): 0.677, 0.382, 0.358